# Electron affinities of radicals (computed, gas phase, 298.15 K, machine-learned potential, ±2 kJ/mol)

radical: anion | electron affinity (kJ/mol)
[NH]c1cccc(C[N+](=O)[O-])c1: [NH-]c1cccc(C[N+](=O)[O-])c1 | 199.3